Conformers, calculated (gas phase, atoms numbered as in the SMILES, hydrogens last, ±0.004 eV)

C[C@@H](c1nncs1)[C@]12NCC[C@@H]1c1onnc1CN2

conformer  shape                                                                ΔE (eV)
1          C1-C2-C3-N4 48°; C1-C2-C8-N9 -58°                                    0.000
2          C1-C2-C3-N4 -150°; C1-C2-C8-N9 159°; hydrogen bond N9-H···N4 2.24 Å  0.024
3          C1-C2-C3-N4 62°; C1-C2-C8-N9 164°; hydrogen bond N19-H···N4 2.29 Å   0.058
4          C1-C2-C3-N4 -135°; C1-C2-C8-N9 -64°                                  0.097
5          C1-C2-C3-N4 -129°; C1-C2-C8-N9 -69°                                  0.118

C[C@@H](c1nncs1)[C@]12NCC[C@H]1c1onnc1CN2

conformer  shape                                                                ΔE (eV)
1          C1-C2-C3-N4 67°; C1-C2-C8-N9 -58°; hydrogen bond N9-H···N4 2.16 Å    0.000
2          C1-C2-C3-N4 76°; C1-C2-C8-N9 -174°; hydrogen bond N19-H···N4 2.24 Å  0.023
3          C1-C2-C3-N4 -147°; C1-C2-C8-N9 173°; hydrogen bond N9-H···N4 2.24 Å  0.041
4          C1-C2-C3-N4 -145°; C1-C2-C8-N9 -70°                                  0.042
5          C1-C2-C3-N4 64°; C1-C2-C8-N9 178°; hydrogen bond N19-H···N4 2.23 Å   0.078